**Electron affinities of radicals, calculated (isolated molecules, 298.15 K, from a machine-learned potential, ±0.4 kcal/mol)**

radical	anion	electron affinity (kcal/mol)
CS(=O)CCC[NH]	CS(=O)CCC[NH-]	30.0
CS(=O)[CH]CC(C)(C)C	CS(=O)[CH-]CC(C)(C)C	36.4
CS(=O)[CH]CCN	CS(=O)[CH-]CCN	39.4
[CH2]S(=O)CCC(C)(C)C	[CH2-]S(=O)CCC(C)(C)C	40.5
[CH2]S(=O)CCCN	[CH2-]S(=O)CCCN	42.7
CS(=O)[CH]CS	CS(=O)[CH-]CS	44.7
CS(=O)[CH]CCO	CS(=O)[CH-]CCO	45.0
CS(=O)[CH]CO	CS(=O)[CH-]CO	45.2
[CH2]S(=O)CCS	[CH2-]S(=O)CCS	45.5
[CH2]S(=O)CCC=O	[CH2-]S(=O)CCC=O	45.6
CS(=O)(=O)[CH]Cc1ccc(N)cc1	CS(=O)(=O)[CH-]Cc1ccc(N)cc1	45.7
CS(=O)[CH]CC=O	CS(=O)[CH-]CC=O	45.8
[CH2]S(=O)CCF	[CH2-]S(=O)CCF	46.0
CS(=O)(=O)CCc1ccc([NH])cc1	CS(=O)(=O)CCc1ccc([NH-])cc1	47.4
[CH2]S(=O)CCCO	[CH2-]S(=O)CCCO	48.1
CS(=O)(=O)[CH]Cc1ccccc1	CS(=O)(=O)[CH-]Cc1ccccc1	48.7
CS(=O)[CH]CC(=O)O	CS(=O)[CH-]CC(=O)O	48.8
[CH2]S(=O)CCO	[CH2-]S(=O)CCO	49.1
CS(=O)[CH]CF	CS(=O)[CH-]CF	50.1
[CH2]S(=O)(=O)CCc1ccc(N)cc1	[CH2-]S(=O)(=O)CCc1ccc(N)cc1	51.0
CS(=O)CC[CH]C(=O)O	CS(=O)CC[CH-]C(=O)O	51.9
[CH2]S(=O)(=O)CCc1ccccc1	[CH2-]S(=O)(=O)CCc1ccccc1	53.0
CS(=O)[CH]CCC(=O)O	CS(=O)[CH-]CCC(=O)O	53.8
CS(=O)C[CH]C=O	CS(=O)C[CH-]C=O	55.7
CS(=O)C[CH]C(=O)O	CS(=O)C[CH-]C(=O)O	56.2
CS(=O)CC[O]	CS(=O)CC[O-]	56.5
CS(=O)CCC[O]	CS(=O)CCC[O-]	57.6
[CH2]S(=O)CCCC(=O)O	[CH2-]S(=O)CCCC(=O)O	57.8
CS(=O)CC[S]	CS(=O)CC[S-]	59.0
[CH2]S(=O)CCC(=O)O	[CH2-]S(=O)CCC(=O)O	60.5
[CH2]S(=O)(=O)OCCC(F)(F)F	[CH2-]S(=O)(=O)OCCC(F)(F)F	63.7
CS(=O)CCCC([O])=O	CS(=O)CCCC(=O)[O-]	88.3
CS(=O)CCC([O])=O	CS(=O)CCC(=O)[O-]	89.1